Calculated conformers (gas phase, atoms numbered as in the SMILES, hydrogens last, machine-learned potential, ±0.1 kcal/mol):

**Nc1ccc([C@@H]2CC[C@H]2O)cc1**

conformer  shape                                                       ΔE (kcal/mol)
1          H13-N1-C2-C3 -27°; C4-C5-C6-C7 48°; C8-C9-O10-H23 -179°     0.00
2          H13-N1-C2-C3 -156°; C4-C5-C6-C7 -135°; C8-C9-O10-H23 -179°  0.05
3          H13-N1-C2-C3 156°; C4-C5-C6-C7 53°; C8-C9-O10-H23 52°       0.44
4          H13-N1-C2-C3 -28°; C4-C5-C6-C7 42°; C8-C9-O10-H23 174°      3.30
5          H13-N1-C2-C3 -156°; C4-C5-C6-C7 18°; C8-C9-O10-H23 -70°     3.57

**Nc1ccc([C@@H]2CC[C@H]2Oc2ccccc2)cc1**

conformer  shape                                                                           ΔE (kcal/mol)
1          H19-N1-C2-C3 -28°; C4-C5-C6-C7 47°; C8-C9-O10-C11 -173°; C9-O10-C11-C12 174°    0.00
2          H19-N1-C2-C3 157°; C4-C5-C6-C7 -139°; C8-C9-O10-C11 -175°; C9-O10-C11-C12 178°  0.02
3          H19-N1-C2-C3 -28°; C4-C5-C6-C7 -31°; C8-C9-O10-C11 -77°; C9-O10-C11-C12 -178°   0.78